Calculated enthalpies of isomers (isolated molecules, 298.15 K, ±1 kJ/mol):

**C11H15NO2**

isomer: relative enthalpy (kJ/mol)
- CC(C)(C)[C@H]1NC(=O)[C@H]1c1ccco1: 9
- CC(C)(C)[C@H]1NC(=O)[C@@H]1c1ccco1: 0

**C10H17NO4**

- COC(=O)OC[C@H]1CCCC[C@H]1C(N)=O: 0
- COC(=O)OC[C@H]1CCCC[C@@H]1C(N)=O: 0

**C12H14BrNO**

- C=C[C@H](Br)N/C=C\c1ccc(OC)cc1: 0
- C=C[C@H](Br)N/C=C/c1ccc(OC)cc1: 2

**C12H20N3O2P**

- CCOC[P@](C)[C@@H]1CC[C@H](/C=N/c2cnno2)C1: 3
- CCOC[P@](C)[C@H]1CC[C@@H](/C=N/c2cnno2)C1: 4
- CCOC[P@](C)[C@H]1CC[C@H](/C=N/c2cnno2)C1: 0
- CCOC[P@](C)[C@H]1CC[C@H](/C=N\c2cnno2)C1: 11